Computed reaction enthalpies from bond strengths (isolated molecules, 298.15 K, bond dissociation enthalpies in kJ/mol, from a machine-learned potential, ±2 kJ/mol)

C#Cc1csc(C#C)n1 + hydrogen, [H][H] → acetylene, C#C + C#Cc1nccs1; broken C-C in C#Cc1csc(C#C)n1 586, H-H in hydrogen, [H][H] 435; formed C-H in acetylene, C#C 557, C-H in C#Cc1nccs1 479; ΔH 1021 - 1036 = -15 kJ/mol

C#Cc1csc(C(N)=O)n1 + hydrogen sulfide, S → mercaptoacetylene, C#CS + NC(=O)c1nccs1; broken C-C in C#Cc1csc(C(N)=O)n1 588, S-H in hydrogen sulfide, S 380; formed C-S in mercaptoacetylene, C#CS 450, C-H in NC(=O)c1nccs1 481; ΔH 968 - 931 = 37 kJ/mol

C#Cc1csc(CC)n1 + chloromethane, CCl → methane, C + C#Cc1csc(C(C)Cl)n1; broken H-C in C#Cc1csc(CC)n1 359, C-Cl in chloromethane, CCl 350; formed H-C in methane, C 438, C-Cl in C#Cc1csc(C(C)Cl)n1 291; ΔH 709 - 729 = -20 kJ/mol

C#Cc1csc(NC(C)=O)n1 + hydrogen bromide, Br → CC(=O)Br + C#Cc1csc(N)n1; broken C-N in C#Cc1csc(NC(C)=O)n1 343, Br-H in hydrogen bromide, Br 365; formed C-Br in CC(=O)Br 290, N-H in C#Cc1csc(N)n1 370; ΔH 708 - 660 = 48 kJ/mol